**Computed reaction thermochemistry (gas phase, 298.15 K, ±3 kJ/mol)**

{"reaction": "Fc1ncc(CCl)nn1 + Cl (hydrogen chloride) = Cc1cnc(F)nn1 + ClCl (chlorine)", "type": "reverse of the chlorination of a saturated carbon", "delta_h_kj_per_mol": 104.0}
{"reaction": "Cc1nnc(F)nc1Cl + Cl (hydrogen chloride) = Cc1cnc(F)nn1 + ClCl (chlorine)", "type": "reverse of the chlorination of the aromatic ring", "delta_h_kj_per_mol": 126.8}
{"reaction": "Cc1nnc(F)nc1[N+](=O)[O-] + O (water) = Cc1cnc(F)nn1 + O[N+](=O)[O-] (nitric acid)", "type": "reverse of the nitration of the aromatic ring with nitric acid", "delta_h_kj_per_mol": 92.5}
{"reaction": "CC (ethane) + O=CCC(Cl)c1ccncc1 = CC(=O)CC(Cl)c1ccncc1 + C (methane)", "type": "reverse of the exchange of groups with methane", "delta_h_kj_per_mol": -45.3}
{"reaction": "CC(O)CC(Cl)c1ccncc1 = CC(=O)CC(Cl)c1ccncc1 + [H][H] (hydrogen)", "type": "reverse of the hydrogenation of the C=O bond", "delta_h_kj_per_mol": 62.1}
{"reaction": "CC(=O)CC(Cl)(Cl)c1ccncc1 + Cl (hydrogen chloride) = CC(=O)CC(Cl)c1ccncc1 + ClCl (chlorine)", "type": "reverse of the chlorination of a saturated carbon", "delta_h_kj_per_mol": 96.0}
{"reaction": "CC(O)(O)CC(Cl)c1ccncc1 = CC(=O)CC(Cl)c1ccncc1 + O (water)", "type": "reverse of the hydration of the carbonyl group", "delta_h_kj_per_mol": 24.8}
{"reaction": "CC(=O)CC(Cl)c1ccnc(Cl)c1 + Cl (hydrogen chloride) = CC(=O)CC(Cl)c1ccncc1 + ClCl (chlorine)", "type": "reverse of the chlorination of the aromatic ring", "delta_h_kj_per_mol": 128.4}
{"reaction": "CC(CC(Cl)c1ccncc1)=NO + O (water) = CC(=O)CC(Cl)c1ccncc1 + NO (hydroxylamine)", "type": "reverse of the oxime formation", "delta_h_kj_per_mol": 45.6}
{"reaction": "COC(C)(O)CC(Cl)c1ccncc1 = CC(=O)CC(Cl)c1ccncc1 + CO (methanol)", "type": "reverse of the addition of methanol to the carbonyl group", "delta_h_kj_per_mol": 39.5}
{"reaction": "CC(=O)CC(Cl)c1ccncc1Cl + Cl (hydrogen chloride) = CC(=O)CC(Cl)c1ccncc1 + ClCl (chlorine)", "type": "reverse of the chlorination of the aromatic ring", "delta_h_kj_per_mol": 117.5}
{"reaction": "CCO (ethanol) + NCCC1CC1 = NC(CO)CC1CC1 + C (methane)", "type": "reverse of the exchange of groups with methane", "delta_h_kj_per_mol": -33.1}
{"reaction": "CC(C)CC(N)CO = NC(CO)CC1CC1 + [H][H] (hydrogen)", "type": "reverse of the opening of the three-membered ring with hydrogen", "delta_h_kj_per_mol": 155.9}
{"reaction": "CCCCC(N)CO = NC(CO)CC1CC1 + [H][H] (hydrogen)", "type": "reverse of the opening of the three-membered ring with hydrogen", "delta_h_kj_per_mol": 150.3}
{"reaction": "NC(CO)CC1CC1Cl + Cl (hydrogen chloride) = NC(CO)CC1CC1 + ClCl (chlorine)", "type": "reverse of the chlorination of a saturated carbon", "delta_h_kj_per_mol": 116.5}
{"reaction": "C=C(N)CC1CC1 + O (water) = NC(CO)CC1CC1", "type": "reverse of the loss of water", "delta_h_kj_per_mol": -16.6}
{"reaction": "CC(N)CO + CC1CC1 (methylcyclopropane) = NC(CO)CC1CC1 + C (methane)", "type": "reverse of the exchange of groups with methane", "delta_h_kj_per_mol": -11.8}
{"reaction": "NC(CC1CC1)C(O)Cl + Cl (hydrogen chloride) = NC(CO)CC1CC1 + ClCl (chlorine)", "type": "reverse of the chlorination of a saturated carbon", "delta_h_kj_per_mol": 152.5}
{"reaction": "NC(C=O)CC1CC1 + [H][H] (hydrogen) = NC(CO)CC1CC1", "type": "reverse of the loss of hydrogen from the alcohol", "delta_h_kj_per_mol": -79.7}
{"reaction": "CCCC1CCC([N+](=O)[O-])C1 = O=[N+]([O-])C1CCC(C2CC2)C1 + [H][H] (hydrogen)", "type": "reverse of the opening of the three-membered ring with hydrogen", "delta_h_kj_per_mol": 149.6}
{"reaction": "O=[N+]([O-])C1CCC(C2(Cl)CC2)C1 + Cl (hydrogen chloride) = O=[N+]([O-])C1CCC(C2CC2)C1 + ClCl (chlorine)", "type": "reverse of the chlorination of a saturated carbon", "delta_h_kj_per_mol": 130.0}
{"reaction": "O=[N+]([O-])C1CC(C2CC2)CC1Cl + Cl (hydrogen chloride) = O=[N+]([O-])C1CCC(C2CC2)C1 + ClCl (chlorine)", "type": "reverse of the chlorination of a saturated carbon", "delta_h_kj_per_mol": 120.2}
{"reaction": "CC(C)C1CCC([N+](=O)[O-])C1 = O=[N+]([O-])C1CCC(C2CC2)C1 + [H][H] (hydrogen)", "type": "reverse of the opening of the three-membered ring with hydrogen", "delta_h_kj_per_mol": 156.0}
{"reaction": "NC1CCC(C2CC2)C1 + 2 O (water) = O=[N+]([O-])C1CCC(C2CC2)C1 + 3 [H][H] (hydrogen)", "type": "reverse of the reduction of the nitro group with hydrogen", "delta_h_kj_per_mol": 424.5}
{"reaction": "COCC(Br)C=CO = COCC=C=CO + Br (hydrogen bromide)", "type": "reverse of the addition of hydrogen bromide to the C=C bond", "delta_h_kj_per_mol": 142.4}
{"reaction": "COCC=C1CC=CCC1O = COCC=C=CO + C=CC=C (1,3-butadiene)", "type": "reverse of the Diels-Alder reaction with 1,3-butadiene", "delta_h_kj_per_mol": 223.1}
{"reaction": "COC(Cl)C=C=CO + Cl (hydrogen chloride) = COCC=C=CO + ClCl (chlorine)", "type": "reverse of the chlorination of a saturated carbon", "delta_h_kj_per_mol": 141.6}
{"reaction": "CC=C=CO + COC (dimethyl ether) = COCC=C=CO + C (methane)", "type": "reverse of the exchange of groups with methane", "delta_h_kj_per_mol": -17.3}
{"reaction": "COCC=CC(O)O = COCC=C=CO + O (water)", "type": "reverse of the addition of water to the C=C bond", "delta_h_kj_per_mol": 121.6}
{"reaction": "COCCC(O)=CO = COCC=C=CO + O (water)", "type": "reverse of the addition of water to the C=C bond", "delta_h_kj_per_mol": 134.4}
{"reaction": "C=C=CO + CCOC = COCC=C=CO + C (methane)", "type": "reverse of the exchange of groups with methane", "delta_h_kj_per_mol": -13.7}
{"reaction": "COCC=C(Br)C(O)Br = COCC=C=CO + BrBr (bromine)", "type": "reverse of the addition of bromine to the C=C bond", "delta_h_kj_per_mol": 172.4}
{"reaction": "CCc1nc(S(C)(=O)=O)oc1[N+](=O)[O-] + O (water) = CCc1coc(S(C)(=O)=O)n1 + O[N+](=O)[O-] (nitric acid)", "type": "reverse of the nitration of the aromatic ring with nitric acid", "delta_h_kj_per_mol": 88.3}
{"reaction": "CCc1nc(S(C)(=O)=O)oc1Cl + Cl (hydrogen chloride) = CCc1coc(S(C)(=O)=O)n1 + ClCl (chlorine)", "type": "reverse of the chlorination of the aromatic ring", "delta_h_kj_per_mol": 105.6}
{"reaction": "CS(=O)(=O)c1nc(CCCl)co1 + Cl (hydrogen chloride) = CCc1coc(S(C)(=O)=O)n1 + ClCl (chlorine)", "type": "reverse of the chlorination of a saturated carbon", "delta_h_kj_per_mol": 117.8}
{"reaction": "CCc1coc(S(=O)(=O)CCl)n1 + Cl (hydrogen chloride) = CCc1coc(S(C)(=O)=O)n1 + ClCl (chlorine)", "type": "reverse of the chlorination of a saturated carbon", "delta_h_kj_per_mol": 92.0}
{"reaction": "CC (ethane) + Cc1coc(S(C)(=O)=O)n1 = CCc1coc(S(C)(=O)=O)n1 + C (methane)", "type": "reverse of the exchange of groups with methane", "delta_h_kj_per_mol": -10.7}
{"reaction": "CC(Cl)Cc1cc(C2CC2)n[nH]1 = C=CCc1cc(C2CC2)n[nH]1 + Cl (hydrogen chloride)", "type": "reverse of the addition of hydrogen chloride to the C=C bond", "delta_h_kj_per_mol": 75.2}
{"reaction": "CCCc1cc(C2CC2)n[nH]1 = C=CCc1cc(C2CC2)n[nH]1 + [H][H] (hydrogen)", "type": "reverse of the hydrogenation of the C=C bond", "delta_h_kj_per_mol": 124.5}
{"reaction": "C1=CCC(Cc2cc(C3CC3)n[nH]2)CC1 = C=CCc1cc(C2CC2)n[nH]1 + C=CC=C (1,3-butadiene)", "type": "reverse of the Diels-Alder reaction with 1,3-butadiene", "delta_h_kj_per_mol": 166.3}
{"reaction": "C=C (ethylene) + CCc1cc(C2CC2)n[nH]1 = C=CCc1cc(C2CC2)n[nH]1 + C (methane)", "type": "reverse of the exchange of groups with methane", "delta_h_kj_per_mol": -23.7}
{"reaction": "CC(O)Cc1cc(C2CC2)n[nH]1 = C=CCc1cc(C2CC2)n[nH]1 + O (water)", "type": "reverse of the addition of water to the C=C bond", "delta_h_kj_per_mol": 59.9}
{"reaction": "C=CCc1cc(CCC)n[nH]1 = C=CCc1cc(C2CC2)n[nH]1 + [H][H] (hydrogen)", "type": "reverse of the opening of the three-membered ring with hydrogen", "delta_h_kj_per_mol": 149.5}
{"reaction": "BrCC(Br)Cc1cc(C2CC2)n[nH]1 = C=CCc1cc(C2CC2)n[nH]1 + BrBr (bromine)", "type": "reverse of the addition of bromine to the C=C bond", "delta_h_kj_per_mol": 128.0}
{"reaction": "CC(Br)Cc1cc(C2CC2)n[nH]1 = C=CCc1cc(C2CC2)n[nH]1 + Br (hydrogen bromide)", "type": "reverse of the addition of hydrogen bromide to the C=C bond", "delta_h_kj_per_mol": 82.1}